Deprotonation enthalpies of CN=C(CO)C(F)(F)F (computed, gas phase, 298.15 K, from a machine-learned potential, ±0.5 kcal/mol)

ion formed: atom; deprotonation enthalpy (kcal/mol)
CN=C(C[O-])C(F)(F)F: O; 362.2